**Computed bonds broken and formed (gas phase, 298.15 K, bond dissociation enthalpies in kJ/mol, ±3 kJ/mol)**

c1ccc(CC2CNCCO2)cc1 + BrBr → Br + BrN1CCOC(Cc2ccccc2)C1: ΔH 24 kJ/mol
  broken: H-N in c1ccc(CC2CNCCO2)cc1 397, Br-Br in BrBr 192
  formed: H-Br in Br 365, N-Br in BrN1CCOC(Cc2ccccc2)C1 200